Effects of one substituent, computed (isolated molecules, 298.15 K, machine-learned potential, ±2 kJ/mol)

Bond dissociation enthalpy

substituent	molecule	product	bond dissociation enthalpy (kJ/mol)
benzyl	Cc1cccc(CCCc2ccccc2)c1	Cc1c[c]cc(CCCc2ccccc2)c1 + [H]	470
phenyl	Cc1cccc(CCc2ccccc2)c1	Cc1c[c]cc(CCc2ccccc2)c1 + [H]	470
tert-butyl	Cc1cccc(CCC(C)(C)C)c1	Cc1c[c]cc(CCC(C)(C)C)c1 + [H]	470
carbamoyl	Cc1cccc(CCC(N)=O)c1	Cc1c[c]cc(CCC(N)=O)c1 + [H]	470
methyl	CCCc1cccc(C)c1	CCCc1c[c]cc(C)c1 + [H]	470
amino	Cc1cccc(CCN)c1	Cc1c[c]cc(CCN)c1 + [H]	470
ethyl	CCCCc1cccc(C)c1	CCCCc1c[c]cc(C)c1 + [H]	470
vinyl	C=CCCc1cccc(C)c1	C=CCCc1c[c]cc(C)c1 + [H]	470
methylthio	CSCCc1cccc(C)c1	CSCCc1c[c]cc(C)c1 + [H]	470
acetamido	CC(=O)NCCc1cccc(C)c1	CC(=O)NCCc1c[c]cc(C)c1 + [H]	470
carboxy	Cc1cccc(CCC(=O)O)c1	Cc1c[c]cc(CCC(=O)O)c1 + [H]	470
mercapto	Cc1cccc(CCS)c1	Cc1c[c]cc(CCS)c1 + [H]	470
acetoxy	CC(=O)OCCc1cccc(C)c1	CC(=O)OCCc1c[c]cc(C)c1 + [H]	470
hydroxy	Cc1cccc(CCO)c1	Cc1c[c]cc(CCO)c1 + [H]	470
formyl	Cc1cccc(CCC=O)c1	Cc1c[c]cc(CCC=O)c1 + [H]	471
acetyl	CC(=O)CCc1cccc(C)c1	CC(=O)CCc1c[c]cc(C)c1 + [H]	471
chloro	Cc1cccc(CCCl)c1	Cc1c[c]cc(CCCl)c1 + [H]	471
bromo	Cc1cccc(CCBr)c1	Cc1c[c]cc(CCBr)c1 + [H]	471
cyano	Cc1cccc(CCC#N)c1	Cc1c[c]cc(CCC#N)c1 + [H]	471
nitro	Cc1cccc(CC[N+](=O)[O-])c1	Cc1c[c]cc(CC[N+](=O)[O-])c1 + [H]	471

substituent	molecule	product	bond dissociation enthalpy (kJ/mol)
vinyl	C=CC1CCN(C=O)CC1	C=C[C]1CCN(C=O)CC1 + [H]	352
formyl	O=CC1CCN(C=O)CC1	O=C[C]1CCN(C=O)CC1 + [H]	364
ethynyl	C#CC1CCN(C=O)CC1	C#C[C]1CCN(C=O)CC1 + [H]	366
acetyl	CC(=O)C1CCN(C=O)CC1	CC(=O)[C]1CCN(C=O)CC1 + [H]	370
phenyl	O=CN1CCC(c2ccccc2)CC1	O=CN1CC[C](c2ccccc2)CC1 + [H]	371
carboxy	O=CN1CCC(C(=O)O)CC1	O=CN1CC[C](C(=O)O)CC1 + [H]	381
dimethylamino	CN(C)C1CCN(C=O)CC1	CN(C)[C]1CCN(C=O)CC1 + [H]	384
methylthio	CSC1CCN(C=O)CC1	CS[C]1CCN(C=O)CC1 + [H]	387
mercapto	O=CN1CCC(S)CC1	O=CN1CC[C](S)CC1 + [H]	391
acetamido	CC(=O)NC1CCN(C=O)CC1	CC(=O)N[C]1CCN(C=O)CC1 + [H]	398
cyclopropyl	O=CN1CCC(C2CC2)CC1	O=CN1CC[C](C2CC2)CC1 + [H]	404
chloro	O=CN1CCC(Cl)CC1	O=CN1CC[C](Cl)CC1 + [H]	405
methylsulfonyl	CS(=O)(=O)C1CCN(C=O)CC1	CS(=O)(=O)[C]1CCN(C=O)CC1 + [H]	405
isopropyl	CC(C)C1CCN(C=O)CC1	CC(C)[C]1CCN(C=O)CC1 + [H]	407
ethyl	CCC1CCN(C=O)CC1	CC[C]1CCN(C=O)CC1 + [H]	409
tert-butyl	CC(C)(C)C1CCN(C=O)CC1	CC(C)(C)[C]1CCN(C=O)CC1 + [H]	409
hydroxymethyl	O=CN1CCC(CO)CC1	O=CN1CC[C](CO)CC1 + [H]	411
H	O=CN1CCCCC1	O=CN1CC[CH]CC1 + [H]	416
acetoxy	CC(=O)OC1CCN(C=O)CC1	CC(=O)O[C]1CCN(C=O)CC1 + [H]	416
trifluoromethyl	O=CN1CCC(C(F)(F)F)CC1	O=CN1CC[C](C(F)(F)F)CC1 + [H]	418

Deprotonation enthalpy

substituent	molecule	product	deprotonation enthalpy (kJ/mol)
acetoxy	CC(=O)OCC(=O)C(=O)CC(N)=O	CC(=O)OCC(=O)C(=O)[CH-]C(N)=O	1359
amino	NCC(=O)C(=O)CC(N)=O	NCC(=O)C(=O)[CH-]C(N)=O	1370
H	CC(=O)C(=O)CC(N)=O	CC(=O)C(=O)[CH-]C(N)=O	1380
2-hydroxyethyl	NC(=O)CC(=O)C(=O)CCCO	NC(=O)[CH-]C(=O)C(=O)CCCO	1385
difluoromethyl	NC(=O)CC(=O)C(=O)CC(F)F	NC(=O)[CH-]C(=O)C(=O)CC(F)F	1388
4-methoxyphenyl	COc1ccc(CC(=O)C(=O)CC(N)=O)cc1	COc1ccc(CC(=O)C(=O)[CH-]C(N)=O)cc1	1410